Bond strengths (calculated, isolated molecules, 298.15 K, some bonds left out, ±2 kJ/mol)

N#CC1CCC(C(=O)O)CC1:

bond	radicals formed	bond dissociation enthalpy (kJ/mol)
C-H	N#C[C]1CCC(C(=O)O)CC1 + hydrogen atom, [H]	380.3
C-H	N#CC1CC[C](C(=O)O)CC1 + hydrogen atom, [H]	382.5
C-C	N#CC1CC[CH]CC1 + O=[C]O	382.6
C-H	N#CC1C[CH]C(C(=O)O)CC1 + hydrogen atom, [H]	418.0
C-H	N#CC1[CH]CC(C(=O)O)CC1 + hydrogen atom, [H]	420.2
C-O	N#CC1CCC([C]=O)CC1 + hydroxyl radical, [OH]	458.1
O-H	N#CC1CCC(C([O])=O)CC1 + hydrogen atom, [H]	459.9
C-C	[C]#N + O=C(O)C1CC[CH]CC1	502.8

CS(=O)(=O)C1CCCC1(S)NS(=O)(=O)c1nc(O)c2ncsc2n1:

bond	radicals formed	bond dissociation enthalpy (kJ/mol)
C-S	CS(=O)(=O)C1CCC[C]1NS(=O)(=O)c1nc(O)c2ncsc2n1 + sulfanyl radical, [SH]	252.1
C-S	C[S](=O)=O + O=S(=O)(NC1(S)[CH]CCC1)c1nc(O)c2ncsc2n1	288.6
C-S	methyl radical, [CH3] + O=[S](=O)C1CCCC1(S)NS(=O)(=O)c1nc(O)c2ncsc2n1	297.8
N-S	CS(=O)(=O)C1CCCC1([NH])S + O=[S](=O)c1nc(O)c2ncsc2n1	315.7
C-S	CS(=O)(=O)C1CCCC1(S)N[S](=O)=O + Oc1n[c]nc2scnc12	332.8
C-N	CS(=O)(=O)C1CCC[C]1S + [NH]S(=O)(=O)c1nc(O)c2ncsc2n1	342.0
S-H	CS(=O)(=O)C1CCCC1([S])NS(=O)(=O)c1nc(O)c2ncsc2n1 + hydrogen atom, [H]	371.1
C-H	CS(=O)(=O)[C]1CCCC1(S)NS(=O)(=O)c1nc(O)c2ncsc2n1 + hydrogen atom, [H]	393.6
C-H	CS(=O)(=O)C1CC[CH]C1(S)NS(=O)(=O)c1nc(O)c2ncsc2n1 + hydrogen atom, [H]	401.5
C-H	CS(=O)(=O)C1[CH]CCC1(S)NS(=O)(=O)c1nc(O)c2ncsc2n1 + hydrogen atom, [H]	403.9
C-H	CS(=O)(=O)C1C[CH]CC1(S)NS(=O)(=O)c1nc(O)c2ncsc2n1 + hydrogen atom, [H]	408.1
O-H	CS(=O)(=O)C1CCCC1(S)NS(=O)(=O)c1nc([O])c2ncsc2n1 + hydrogen atom, [H]	418.6
C-H	[CH2]S(=O)(=O)C1CCCC1(S)NS(=O)(=O)c1nc(O)c2ncsc2n1 + hydrogen atom, [H]	433.0
N-H	CS(=O)(=O)C1CCCC1(S)[N]S(=O)(=O)c1nc(O)c2ncsc2n1 + hydrogen atom, [H]	435.3
C-H	CS(=O)(=O)C1CCCC1(S)NS(=O)(=O)c1nc(O)c2n[c]sc2n1 + hydrogen atom, [H]	462.8
C-O	CS(=O)(=O)C1CCCC1(S)NS(=O)(=O)c1n[c]c2ncsc2n1 + hydroxyl radical, [OH]	488.7

O=C1C=CC=CC1c1ccc([N+](=O)[O-])cc1:

bond	radicals formed	bond dissociation enthalpy (kJ/mol)
C-H	O=C1C=CC=C[C]1c1ccc([N+](=O)[O-])cc1 + hydrogen atom, [H]	271.5
C-C	O=C1[CH]C=CC=C1 + O=[N+]([O-])c1cc[c]cc1	298.3
C-N	O=C1C=CC=CC1c1cc[c]cc1 + O=[N+][O-]	309.2
C-H	O=C1C=[C]C=CC1c1ccc([N+](=O)[O-])cc1 + hydrogen atom, [H]	462.3
C-H	O=C1C=CC=[C]C1c1ccc([N+](=O)[O-])cc1 + hydrogen atom, [H]	462.5
C-H	O=C1C=C[C]=CC1c1ccc([N+](=O)[O-])cc1 + hydrogen atom, [H]	470.9
C-H	O=C1[C]=CC=CC1c1ccc([N+](=O)[O-])cc1 + hydrogen atom, [H]	476.5
C-H	O=C1C=CC=CC1c1[c]cc([N+](=O)[O-])cc1 + hydrogen atom, [H]	477.5
C-H	O=C1C=CC=CC1c1c[c]c([N+](=O)[O-])cc1 + hydrogen atom, [H]	482.9

C=Cc1cc(C(N)=O)ccn1:

bond	radicals formed	bond dissociation enthalpy (kJ/mol)
C-C	C=Cc1c[c]ccn1 + N[C]=O	414.0
C-N	C=Cc1cc([C]=O)ccn1 + amino radical, [NH2]	415.3
C-H	C=Cc1cc(C(N)=O)c[c]n1 + hydrogen atom, [H]	447.5
C-H	C=Cc1[c]c(C(N)=O)ccn1 + hydrogen atom, [H]	464.6
N-H	C=Cc1cc(C([NH])=O)ccn1 + hydrogen atom, [H]	464.9
C-H	[CH]=Cc1cc(C(N)=O)ccn1 + hydrogen atom, [H]	465.5
C-H	C=Cc1cc(C(N)=O)[c]cn1 + hydrogen atom, [H]	468.3
C-C	vinyl radical, [CH]=C + NC(=O)c1c[c]ncc1	471.9